# Electron affinities of radicals, computed (isolated molecules, 298.15 K, ±0.02 eV)

{"radical": "CC(=O)CN(C)C(=O)[CH]OC(C)=O", "anion": "CC(=O)CN(C)C(=O)[CH-]OC(C)=O", "electron_affinity_ev": 1.967}
{"radical": "CC(=O)[CH]N(C)C(=O)COC(C)=O", "anion": "CC(=O)[CH-]N(C)C(=O)COC(C)=O", "electron_affinity_ev": 2.197}
{"radical": "CC(=O)[CH]N(C)C(=O)C[N+](=O)[O-]", "anion": "CC(=O)[CH-]N(C)C(=O)C[N+](=O)[O-]", "electron_affinity_ev": 2.207}
{"radical": "[CH2]C(=O)OCC(=O)N(C)CC(C)=O", "anion": "[CH2-]C(=O)OCC(=O)N(C)CC(C)=O", "electron_affinity_ev": 2.347}
{"radical": "[CH2]C(=O)CN(C)C(=O)COC(C)=O", "anion": "[CH2-]C(=O)CN(C)C(=O)COC(C)=O", "electron_affinity_ev": 2.491}
{"radical": "[CH2]C(=O)CN(C)C(=O)C[N+](=O)[O-]", "anion": "[CH2-]C(=O)CN(C)C(=O)C[N+](=O)[O-]", "electron_affinity_ev": 2.787}